Deprotonation enthalpies (calculated, gas phase, 298.15 K, machine-learned potential, ±2 kJ/mol)

CC(C)(C)c1cc(C(=O)O)[nH]n1

{"ion_formed": "CC(C)(C)c1cc(C(=O)[O-])[nH]n1", "atom": "O", "deprotonation_enthalpy_kj_per_mol": 1392.2}
{"ion_formed": "CC(C)(C)c1cc(C(=O)O)[n-]n1", "atom": "N", "deprotonation_enthalpy_kj_per_mol": 1432.5}

CC(C)(C)c1cc(C(F)(F)F)n[nH]1

{"ion_formed": "CC(C)(C)c1cc(C(F)(F)F)n[n-]1", "atom": "N", "deprotonation_enthalpy_kj_per_mol": 1419.2}

CC(C)(C)c1cc(C(N)=O)[nH]n1

{"ion_formed": "CC(C)(C)c1cc(C(N)=O)[n-]n1", "atom": "N", "deprotonation_enthalpy_kj_per_mol": 1421.4}
{"ion_formed": "CC(C)(C)c1cc(C([NH-])=O)[nH]n1", "atom": "N", "deprotonation_enthalpy_kj_per_mol": 1457.5}